## Computed isomers (gas phase, 298.15 K)

### C7H14N2O2 (±0.2 kcal/mol)

isomer: enthalpy above the lowest of these (kcal/mol)
NC(=O)[C@@H]1CCC[C@H](CO)N1: 0.0
NC(=O)[C@@H]1CCC[C@@H](CO)N1: 2.1

### C7H6O4S (±0.5 kcal/mol)

COC(=O)c1cscc1C(=O)O: 0.4
COC(=O)c1ccsc1C(=O)O: 0.0
CC(=O)Oc1cscc1C(=O)O: 1.2
C[S@@](=O)C(=O)C(=O)c1ccco1: 64.6
CC(=O)Oc1ccc(C(=O)O)s1: 4.2
COC(=O)c1ccc(C(=O)O)s1: 0.0